**Calculated geometry (isolated molecules, Å, at the energy minimum)**

CC[C@@H](O)[C@H](O)CCl, C5H11ClO2:

Rotational constants (GHz): 4.383, 0.723, 0.705

19
CC[C@@H](O)[C@H](O)CCl
C -2.261 0.400 0.663
H 1.649 0.672 -0.794
C 2.303 -1.357 -0.431
Cl -3.531 1.587 0.235
H -1.329 0.385 -1.263
O 0.484 -0.067 1.515
C 0.067 -0.366 0.193
H 1.905 -2.371 -0.485
H -2.007 0.561 1.705
H -2.693 -0.588 0.530
H 3.147 -1.292 -1.114
H -1.247 2.516 -0.193
C -1.048 0.587 -0.224
C 1.232 -0.337 -0.786
H 2.666 -1.194 0.581
H 0.676 0.876 1.525
H -0.340 -1.380 0.234
O -0.519 1.895 -0.101
H 0.847 -0.528 -1.791

CC[C@@H](O)[C@H](O)CN(C)C, C7H17NO2:

Rotational constants (GHz): 2.339, 0.689, 0.608

27
CC[C@@H](O)[C@H](O)CN(C)C
H 0.419 3.366 -1.338
N 0.603 -1.990 0.396
C 0.972 -2.867 1.494
C -0.702 1.563 0.453
H -2.214 0.722 1.272
H 0.022 -0.578 1.801
C 0.530 -0.602 0.837
C -0.506 2.919 -1.704
H 1.230 -1.535 -1.554
H 1.529 -0.158 0.965
H 0.245 -2.772 2.298
H -0.241 2.088 -2.357
H 0.976 -3.900 1.149
H -1.751 3.342 0.002
H -1.237 -1.411 -0.366
H -2.277 1.954 -0.935
H 2.559 -1.867 -0.425
O -1.469 -0.478 -0.484
H 0.191 2.064 0.836
H 1.541 -3.189 -1.032
H 0.305 0.413 -1.053
C -1.396 2.473 -0.552
H -1.013 3.663 -2.316
C -0.283 0.226 -0.148
H 1.969 -2.634 1.895
C 1.535 -2.150 -0.710
O -1.538 1.337 1.576